Geometry (calculated, isolated molecules, Å, at the energy minimum)

25
C9H11ClNO2P
H -0.967 2.586 2.010
C 0.501 0.628 -1.788
N -0.455 0.052 0.383
C 0.646 0.514 -0.410
H 3.901 1.435 -0.143
C 2.787 1.315 -1.970
C 1.573 1.025 -2.576
O -0.486 2.110 1.323
H 1.470 1.114 -3.647
H -3.232 -0.948 0.823
H 1.981 0.705 1.253
H -3.032 -0.856 -0.946
C 1.872 0.798 0.183
H -0.452 0.400 -2.244
C -2.789 -1.422 -0.048
Cl 4.128 1.817 -2.944
H -3.194 -2.428 -0.167
P -0.975 -1.597 0.091
H -1.418 -1.784 2.500
H 0.198 -2.393 2.048
C -1.018 0.868 1.329
C 2.947 1.208 -0.595
O -1.903 0.548 2.091
H -1.232 -3.357 1.686
C -0.850 -2.337 1.757

Structure: CP(C)N(C(=O)O)c1ccc(Cl)cc1